Bonds broken and formed, computed (isolated molecules, 298.15 K, bond dissociation enthalpies in kcal/mol, from a machine-learned potential, ±0.6 kcal/mol):

CSC1CCN(OC(C)=O)C(=O)C1 + hydrogen sulfide (S) -> CSC1CCN(S)C(=O)C1 + acetic acid (CC(=O)O)
Broken: N-O in CSC1CCN(OC(C)=O)C(=O)C1 59.5, S-H in hydrogen sulfide (S) 90.9
Formed: N-S in CSC1CCN(S)C(=O)C1 68.9, O-H in acetic acid (CC(=O)O) 109.3
ΔH = 150.4 - 178.2 = -27.8 kcal/mol